Computed conformers of COC(=O)[C@@H]1CC[C@@H](C#N)C1=O (gas phase, atoms numbered as in the SMILES, hydrogens last, ±0.004 eV):

conformer: shape | energy above the lowest (eV)
1: C1-O2-C3-O4 3°; O2-C3-C5-C6 -147° | 0.000
2: C1-O2-C3-O4 3°; O2-C3-C5-C6 -156° | 0.010
3: C1-O2-C3-O4 -2°; O2-C3-C5-C6 64° | 0.040
4: C1-O2-C3-O4 -1°; O2-C3-C5-C6 61° | 0.060